Conformers, computed (gas phase, atoms numbered as in the SMILES, hydrogens last, ±0.1 kcal/mol)

C#C[C@]12COCS[C@@]1(CN)C[C@@](C=O)(S(=O)(=O)c1nnno1)CS2

conformer	shape	energy above the lowest (kcal/mol)
1	S7-C8-C9-N10 68°; C8-C9-N10-H32 170°; C11-C12-C13-O14 -125°; C11-C12-S15-O16 179°; C12-S15-C18-N19 -87°	0.00
2	S7-C8-C9-N10 74°; C8-C9-N10-H32 170°; C11-C12-C13-O14 -126°; C11-C12-S15-O16 -48°; C12-S15-C18-N19 -87°	0.01
3	S7-C8-C9-N10 62°; C8-C9-N10-H32 172°; C11-C12-C13-O14 -155°; C11-C12-S15-O16 -62°; C12-S15-C18-N19 108°	0.57
4	S7-C8-C9-N10 161°; C8-C9-N10-H32 -159°; C11-C12-C13-O14 -158°; C11-C12-S15-O16 -62°; C12-S15-C18-N19 112°	0.63
5	S7-C8-C9-N10 -66°; C8-C9-N10-H32 -98°; C11-C12-C13-O14 15°; C11-C12-S15-O16 180°; C12-S15-C18-N19 85°	2.31

O[C@H](c1ccc2c(c1)COCC2)[C@H]1Cc2ccccc21

conformer	shape	energy above the lowest (kcal/mol)
1	H21-O1-C2-C3 82°; O1-C2-C3-C4 166°; O1-C2-C13-C14 -48°	0.00
2	H21-O1-C2-C3 -53°; O1-C2-C3-C4 -48°; O1-C2-C13-C14 -168°	0.22
3	H21-O1-C2-C3 79°; O1-C2-C3-C4 -12°; O1-C2-C13-C14 -47°	0.24
4	H21-O1-C2-C3 -55°; O1-C2-C3-C4 134°; O1-C2-C13-C14 -169°	0.25
5	H21-O1-C2-C3 81°; O1-C2-C3-C4 -20°; O1-C2-C13-C14 -48°	0.34

O[C@H](c1ccc2c(c1)COCC2)[C@@H]1Cc2ccccc21

conformer	shape	energy above the lowest (kcal/mol)
1	H21-O1-C2-C3 -54°; O1-C2-C3-C4 -44°; O1-C2-C13-C14 -71°	0.00
2	H21-O1-C2-C3 -55°; O1-C2-C3-C4 138°; O1-C2-C13-C14 -71°	0.10
3	H21-O1-C2-C3 -56°; O1-C2-C3-C4 139°; O1-C2-C13-C14 -72°	0.10
4	H21-O1-C2-C3 -50°; O1-C2-C3-C4 138°; O1-C2-C13-C14 169°	0.47
5	H21-O1-C2-C3 170°; O1-C2-C3-C4 -19°; O1-C2-C13-C14 51°	0.69

O=CCNC(=O)OC[N+](=O)[O-]

conformer	shape	energy above the lowest (kcal/mol)
1	O1-C2-C3-N4 1°; C2-C3-N4-C5 -175°; C3-N4-C5-O6 -4°; N4-C5-O7-C8 -173°; C5-O7-C8-N9 80°	0.00
2	O1-C2-C3-N4 1°; C2-C3-N4-C5 -172°; C3-N4-C5-O6 171°; N4-C5-O7-C8 170°; C5-O7-C8-N9 -83°	1.62
3	O1-C2-C3-N4 154°; C2-C3-N4-C5 82°; C3-N4-C5-O6 7°; N4-C5-O7-C8 170°; C5-O7-C8-N9 -79°	2.15
4	O1-C2-C3-N4 -168°; C2-C3-N4-C5 -77°; C3-N4-C5-O6 3°; N4-C5-O7-C8 172°; C5-O7-C8-N9 -81°	2.55
5	O1-C2-C3-N4 166°; C2-C3-N4-C5 -63°; C3-N4-C5-O6 177°; N4-C5-O7-C8 170°; C5-O7-C8-N9 -79°	3.27